Calculated bond lengths and angles (isolated molecules, atoms numbered as in the SMILES, hydrogens last)

**CP(C)[C@@H]1CCc2ccccc2[C@H]1NCc1ccccc1**

bond     length (Å)
C1-P2    1.839
P2-C3    1.840
P2-C4    1.863
C4-C5    1.528
C5-C6    1.522
C6-C7    1.507
C7:C8    1.399
C8:C9    1.385
C9:C10   1.394
C10:C11  1.385
C11:C12  1.398
C12-C13  1.513
C13-N14  1.469
N14-C15  1.456
C15-C16  1.509
C16:C17  1.396
C17:C18  1.389
C18:C19  1.393
C19:C20  1.389
C20:C21  1.392
C13-C4   1.537
C21:C16  1.392
C12:C7   1.396

angle       value (degrees)
C1-P2-C3    98.1
C1-P2-C4    98.8
C3-P2-C4    98.7
P2-C4-C5    112.5
P2-C4-C13   110.1
C5-C4-C13   109.5
C4-C5-C6    110.8
C5-C6-C7    112.5
C6-C7-C8    119.4
C6-C7-C12   121.7
C8-C7-C12   118.9
C7-C8-C9    121.3
C8-C9-C10   119.7
C9-C10-C11  119.4

**CP(C)[C@@H]1CCc2ccnnc21**

bond     length (Å)
C1-P2    1.832
P2-C3    1.839
P2-C4    1.863
C4-C5    1.546
C5-C6    1.542
C6-C7    1.500
C7:C8    1.371
C8:C9    1.400
C9:N10   1.328
N10:N11  1.342
N11:C12  1.323
C12-C4   1.503
C12:C7   1.403

angle       value (degrees)
C1-P2-C3    98.8
C1-P2-C4    99.7
C3-P2-C4    98.6
P2-C4-C5    110.7
P2-C4-C12   110.1
C5-C4-C12   101.9
C4-C5-C6    105.3
C5-C6-C7    102.6
C6-C7-C8    132.9
C6-C7-C12   110.1
C8-C7-C12   117.0
C7-C8-C9    115.9
C8-C9-N10   124.7
C9-N10-N11  119.4

**CP(C)[C@@H]1CCc2cnoc2[C@@H]1C#C[C@@H]1CCCCCO1**

bond     length (Å)
C1-P2    1.836
P2-C3    1.839
P2-C4    1.865
C4-C5    1.531
C5-C6    1.534
C6-C7    1.494
C7:C8    1.421
C8:N9    1.309
N9:O10   1.397
O10:C11  1.341
C11-C12  1.493
C12-C13  1.466
C13#C14  1.206
C14-C15  1.465
C15-C16  1.530
C16-C17  1.530
C17-C18  1.531
C18-C19  1.528
C19-C20  1.518
C20-O21  1.421
C12-C4   1.551
O21-C15  1.423
C11:C7   1.353

angle       value (degrees)
C1-P2-C3    98.7
C1-P2-C4    103.8
C3-P2-C4    98.3
P2-C4-C5    117.0
P2-C4-C12   110.7
C5-C4-C12   110.7
C4-C5-C6    111.7
C5-C6-C7    109.0
C6-C7-C8    134.1
C6-C7-C11   123.2
C8-C7-C11   102.7
C7-C8-N9    112.3
C8-N9-O10   105.6
N9-O10-C11  108.2